# Geometry and vibrations of CC(C)(C)[C@@H]1C[C@@H]1/C=C\c1ccc([N+](=O)[O-])cc1, C15H19NO2 (calculated, isolated molecules, Å, at the energy minimum)

Vibrational wavenumbers, cm⁻¹: 21, 31, 40, 57, 66, 109, 138, 176, 230, 244, 261, 265, 285, 297, 304, 315, 343, 364, 385, 393, 422, 429, 489, 508, 527, 596, 617, 635, 690, 701, 712, 755, 781, 802, 841, 854, 858, 871, 886, 892, 944, 950, 959, 966, 989, 998, 1002, 1014, 1033, 1036, 1060, 1072, 1099, 1124, 1134, 1152, 1166, 1202, 1214, 1230, 1239, 1260, 1275, 1322, 1334, 1346, 1359, 1384, 1398, 1399, 1410, 1432, 1433, 1467, 1487, 1492, 1494, 1502, 1511, 1516, 1528, 1535, 1578, 1644, 1645, 1680, 3020, 3025, 3038, 3096, 3102, 3103, 3103, 3108, 3119, 3130, 3141, 3149, 3155, 3172, 3188, 3216, 3231, 3234, 3234
Zero-point energy: 818 kJ/mol
Entropy at 298.15 K (vibrations below 60 cm^-1 counted as 60): 556.8 J/(mol K)
Rotational constants (GHz): 0.933, 0.177, 0.163

37
CC(C)(C)[C@@H]1C[C@@H]1/C=C\c1ccc([N+](=O)[O-])cc1 C15H19NO2
H 2.78 2.55 1.84
H 2.27 -2.52 1.59
H -0.62 -0.33 -4.25
H 1.15 0.49 -2.83
C -0.72 -0.30 -2.10
C 1.53 -0.31 -0.96
C 1.44 0.88 2.09
H -3.60 -0.76 -0.33
C -1.58 -0.41 -1.00
C -2.93 -0.68 -1.17
H 2.51 1.66 0.35
H 0.02 1.74 0.69
C 1.67 0.87 3.60
C 2.27 -1.51 1.21
H -1.19 -0.26 -0.00
C -2.61 -0.70 -3.58
H -3.03 -0.82 -4.56
O -5.25 -1.25 -3.79
H 0.44 -1.02 2.28
H 3.25 -1.10 1.01
C 1.21 -0.56 1.66
C -3.42 -0.83 -2.46
H 0.82 0.44 4.12
C 0.71 -0.01 -1.98
H 0.28 2.71 2.14
O -5.54 -1.19 -1.65
H 3.57 1.00 1.61
H 2.56 0.29 3.85
C 0.19 1.69 1.77
C -1.26 -0.43 -3.39
H -0.69 1.25 2.24
C 2.65 1.55 1.42
N -4.85 -1.11 -2.65
H 0.41 -1.83 0.07
C 1.19 -1.10 0.24
H 1.81 1.89 3.97
H 2.56 -0.01 -1.05